Computed conformers of O=C(COC(=O)c1ccccc1)Nc1ccc2cncnc2c1 (gas phase, atoms numbered as in the SMILES, hydrogens last, from a machine-learned potential, ±0.004 eV)

| conformer | shape | relative energy (eV) |
| --- | --- | --- |
| 1 | O1-C2-C3-O4 -111°; C2-C3-O4-C5 -89°; C3-O4-C5-O6 5°; O4-C5-C7-C8 -179°; O1-C2-N13-C14 4°; hydrogen bond N13-H···O6 1.97 Å | 0.000 |
| 2 | O1-C2-C3-O4 -111°; C2-C3-O4-C5 -89°; C3-O4-C5-O6 4°; O4-C5-C7-C8 0°; O1-C2-N13-C14 4°; hydrogen bond N13-H···O6 1.98 Å | 0.001 |
| 3 | O1-C2-C3-O4 -112°; C2-C3-O4-C5 -88°; C3-O4-C5-O6 5°; O4-C5-C7-C8 -178°; O1-C2-N13-C14 3°; hydrogen bond N13-H···O6 1.97 Å | 0.008 |
| 4 | O1-C2-C3-O4 178°; C2-C3-O4-C5 -101°; C3-O4-C5-O6 -3°; O4-C5-C7-C8 0°; O1-C2-N13-C14 1° | 0.027 |